Enthalpies of homolysis (computed, gas phase, 298.15 K, ±2 kJ/mol):

C=C(C)CC(O)(C#N)[N+](=O)[O-]

bond	radicals formed	enthalpy of homolysis (kJ/mol)
C-C	C=[C]CC(O)(C#N)[N+](=O)[O-] + methyl radical, [CH3]	422
C-C	C=[C]C + [CH2]C(O)(C#N)[N+](=O)[O-]	422
C-C	[CH2]C(=C)C + N#C[C](O)[N+](=O)[O-]	268
C-O	C=C(C)C[C](C#N)[N+](=O)[O-] + hydroxyl radical, [OH]	366
C-C	C=C(C)C[C](O)[N+](=O)[O-] + [C]#N	400
C-H	[CH]=C(C)CC(O)(C#N)[N+](=O)[O-] + hydrogen atom, [H]	471
C-H	[CH2]C(=C)CC(O)(C#N)[N+](=O)[O-] + hydrogen atom, [H]	370
C-H	C=C(C)[CH]C(O)(C#N)[N+](=O)[O-] + hydrogen atom, [H]	381
O-H	C=C(C)CC([O])(C#N)[N+](=O)[O-] + hydrogen atom, [H]	460
C-N	C=C(C)C[C](O)C#N + O=[N+][O-]	182

C=C(C)CC(O)([SiH3])C#N

bond	radicals formed	enthalpy of homolysis (kJ/mol)
C-C	C=[C]CC(O)([SiH3])C#N + methyl radical, [CH3]	420
C-C	C=[C]C + [CH2]C(O)([SiH3])C#N	415
C-C	[CH2]C(=C)C + N#C[C](O)[SiH3]	258
C-O	C=C(C)C[C]([SiH3])C#N + hydroxyl radical, [OH]	337
C-Si	C=C(C)C[C](O)C#N + [SiH3]	288
C-C	C=C(C)C[C](O)[SiH3] + [C]#N	447
C-H	[CH]=C(C)CC(O)([SiH3])C#N + hydrogen atom, [H]	467
C-H	[CH2]C(=C)CC(O)([SiH3])C#N + hydrogen atom, [H]	371
C-H	C=C(C)[CH]C(O)([SiH3])C#N + hydrogen atom, [H]	374
O-H	C=C(C)CC([O])([SiH3])C#N + hydrogen atom, [H]	416
Si-H	C=C(C)CC(O)([SiH2])C#N + hydrogen atom, [H]	389

C=C(C)CC(O)C#N

bond	radicals formed	enthalpy of homolysis (kJ/mol)
C-C	C=[C]CC(O)C#N + methyl radical, [CH3]	420
C-C	C=[C]C + [CH2]C(O)C#N	423
C-C	[CH2]C(=C)C + N#C[CH]O	277
C-O	C=C(C)C[CH]C#N + hydroxyl radical, [OH]	358
C-C	C=C(C)C[CH]O + [C]#N	472
C-H	[CH]=C(C)CC(O)C#N + hydrogen atom, [H]	474
C-H	[CH2]C(=C)CC(O)C#N + hydrogen atom, [H]	370
C-H	C=C(C)[CH]C(O)C#N + hydrogen atom, [H]	376
C-H	C=C(C)C[C](O)C#N + hydrogen atom, [H]	359
O-H	C=C(C)CC([O])C#N + hydrogen atom, [H]	453

C=CC(O)(C#N)CBr

bond	radicals formed	enthalpy of homolysis (kJ/mol)
C-C	vinyl radical, [CH]=C + N#C[C](O)CBr	363
C-O	C=C[C](C#N)CBr + hydroxyl radical, [OH]	308
C-C	C=C[C](O)CBr + [C]#N	396
C-C	C=C[C](O)C#N + [CH2]Br	274
C-Br	[CH2]C(O)(C#N)C=C + bromine atom, [Br]	298
C-H	[CH]=CC(O)(C#N)CBr + hydrogen atom, [H]	469
C-H	C=[C]C(O)(C#N)CBr + hydrogen atom, [H]	467
O-H	C=CC([O])(C#N)CBr + hydrogen atom, [H]	459
C-H	C=CC(O)(C#N)[CH]Br + hydrogen atom, [H]	424

C=CC(O)(C#N)CC(C)=O

bond	radicals formed	enthalpy of homolysis (kJ/mol)
C-C	vinyl radical, [CH]=C + CC(=O)C[C](O)C#N	364
C-O	C=C[C](C#N)CC(C)=O + hydroxyl radical, [OH]	317
C-C	C=C[C](O)CC(C)=O + [C]#N	408
C-C	C=C[C](O)C#N + [CH2]C(C)=O	263
C-C	[CH2]C(O)(C#N)C=C + acetyl radical, C[C]=O	363
C-C	C=CC(O)(C#N)C[C]=O + methyl radical, [CH3]	366
C-H	[CH]=CC(O)(C#N)CC(C)=O + hydrogen atom, [H]	468
C-H	C=[C]C(O)(C#N)CC(C)=O + hydrogen atom, [H]	464
O-H	C=CC([O])(C#N)CC(C)=O + hydrogen atom, [H]	466
C-H	C=CC(O)(C#N)[CH]C(C)=O + hydrogen atom, [H]	403
C-H	[CH2]C(=O)CC(O)(C#N)C=C + hydrogen atom, [H]	403

C=CC(O)(C#N)CF

bond	radicals formed	enthalpy of homolysis (kJ/mol)
C-C	vinyl radical, [CH]=C + N#C[C](O)CF	372
C-O	C=C[C](C#N)CF + hydroxyl radical, [OH]	316
C-C	C=C[C](O)CF + [C]#N	404
C-C	C=C[C](O)C#N + [CH2]F	283
C-F	[CH2]C(O)(C#N)C=C + fluorine atom, [F]	473
C-H	[CH]=CC(O)(C#N)CF + hydrogen atom, [H]	471
C-H	C=[C]C(O)(C#N)CF + hydrogen atom, [H]	466
O-H	C=CC([O])(C#N)CF + hydrogen atom, [H]	460
C-H	C=CC(O)(C#N)[CH]F + hydrogen atom, [H]	428

C=CC(O)(C#N)C[N+](=O)[O-]

bond	radicals formed	enthalpy of homolysis (kJ/mol)
C-C	vinyl radical, [CH]=C + N#C[C](O)C[N+](=O)[O-]	366
C-O	C=C[C](C#N)C[N+](=O)[O-] + hydroxyl radical, [OH]	315
C-C	C=C[C](O)C[N+](=O)[O-] + [C]#N	393
C-C	C=C[C](O)C#N + [CH2][N+](=O)[O-]	270
C-H	[CH]=CC(O)(C#N)C[N+](=O)[O-] + hydrogen atom, [H]	471
C-H	C=[C]C(O)(C#N)C[N+](=O)[O-] + hydrogen atom, [H]	467
O-H	C=CC([O])(C#N)C[N+](=O)[O-] + hydrogen atom, [H]	467
C-H	C=CC(O)(C#N)[CH][N+](=O)[O-] + hydrogen atom, [H]	421
C-N	[CH2]C(O)(C#N)C=C + O=[N+][O-]	252

C=CC(O)(C#N)Cc1ccccc1

bond	radicals formed	enthalpy of homolysis (kJ/mol)
C-C	vinyl radical, [CH]=C + N#C[C](O)Cc1ccccc1	372
C-O	C=C[C](C#N)Cc1ccccc1 + hydroxyl radical, [OH]	318
C-C	C=C[C](O)Cc1ccccc1 + [C]#N	411
C-C	C=C[C](O)C#N + benzyl radical, [CH2]c1ccccc1	236
C-C	[CH2]C(O)(C#N)C=C + phenyl radical, [c]1ccccc1	444
C-H	[CH]=CC(O)(C#N)Cc1ccccc1 + hydrogen atom, [H]	469
C-H	C=[C]C(O)(C#N)Cc1ccccc1 + hydrogen atom, [H]	465
O-H	C=CC([O])(C#N)Cc1ccccc1 + hydrogen atom, [H]	454
C-H	C=CC(O)(C#N)[CH]c1ccccc1 + hydrogen atom, [H]	389
C-H	C=CC(O)(C#N)Cc1[c]cccc1 + hydrogen atom, [H]	474
C-H	C=CC(O)(C#N)Cc1c[c]ccc1 + hydrogen atom, [H]	473
C-H	C=CC(O)(C#N)Cc1cc[c]cc1 + hydrogen atom, [H]	473